Calculated geometry and vibrations of C[Si](C)(CCSc1nnc[nH]1)[C@@H]1C[C@@H]1NN/C=N/O, C10H20N6OSSi (isolated molecules, Å, at the energy minimum):

39
C10H20N6OSSi
H -3.9367 3.6904 0.2998
N 0.4522 -1.4625 3.7051
C -0.6247 0.2284 -1.6997
C 2.3757 0.5793 -1.1010
H -1.0314 0.0873 -0.6992
N -1.1730 2.2497 0.7904
C -2.7354 3.1589 1.9820
H -1.3001 -0.2782 -2.3941
H 2.4789 -1.4985 -3.5750
H -3.3256 3.5266 2.8017
H 1.0402 -2.9028 1.3671
N 0.3061 -0.2627 1.7321
C 0.5776 -0.3572 3.0739
O 0.8532 -1.2699 5.0547
H -1.0091 -1.7339 1.8428
H 2.5294 1.4234 -1.7755
Si 1.0711 -0.5996 -1.7351
N -3.1063 3.2682 0.6735
N -1.5881 2.5557 2.0817
H -0.3354 1.8925 -3.0806
C -0.0530 -3.1089 -0.5512
C 1.1150 -2.1503 -0.7125
S -2.1223 2.6057 -1.7679
H 0.7380 -2.1476 5.4215
C 0.4636 -2.3553 0.6300
H 2.0754 -2.6541 -0.7824
H 0.1395 -4.1693 -0.6145
H 0.9228 0.5519 3.5554
H 2.1095 0.9637 -0.1162
H 0.7689 -1.7910 -3.8910
H 3.3295 0.0570 -1.0051
H 1.4569 -0.1874 -4.1559
H -0.0564 0.6384 1.4395
N -0.4083 -1.3247 1.1322
H 0.1868 2.2294 -1.4299
C -0.5584 1.7100 -2.0290
H -1.0121 -2.7873 -0.9328
C -2.0957 2.6864 -0.0324
C 1.4815 -1.0619 -3.5024

Harmonic vibrations (cm^-1): 15, 26, 36, 50, 72, 73, 90, 109, 123, 129, 151, 169, 173, 179, 184, 198, 232, 236, 250, 262, 276, 277, 293, 330, 376, 388, 431, 483, 495, 515, 562, 604, 658, 663, 665, 680, 694, 702, 706, 752, 755, 778, 795, 809, 835, 835, 853, 862, 881, 906, 958, 960, 971, 1001, 1011, 1015, 1019, 1040, 1062, 1075, 1094, 1111, 1144, 1147, 1180, 1195, 1214, 1224, 1266, 1285, 1288, 1290, 1304, 1315, 1327, 1331, 1410, 1412, 1444, 1456, 1459, 1465, 1468, 1470, 1476, 1488, 1510, 1522, 1542, 1549, 1710, 3021, 3025, 3039, 3061, 3101, 3103, 3108, 3110, 3111, 3120, 3128, 3133, 3137, 3158, 3229, 3280, 3454, 3482, 3669, 3860
Zero-point energy: 826 kJ/mol
Entropy at 298.15 K (vibrations below 60 cm^-1 counted as 60): 651.0 J/(mol K)
Rotational constants (GHz): 0.309, 0.268, 0.162